Weakest bonds, computed (gas phase, 298.15 K, ±0.5 kcal/mol)

molecule	weakest bond	bond dissociation enthalpy (kcal/mol)
CC(=O)C=CC(=O)OO	O-O	46.3